Calculated acidities (isolated molecules, 298.15 K, ±0.4 kcal/mol)

**CSCC(O)=NO**

ion formed	atom	deprotonation enthalpy (kcal/mol)
CSCC([O-])=NO	O	336.6

**CSCC=NO**

ion formed	atom	deprotonation enthalpy (kcal/mol)
CSCC=N[O-]	O	357.0

**N#CCC(C=O)=NO**

ion formed	atom	deprotonation enthalpy (kcal/mol)
N#CCC(C=O)=N[O-]	O	327.7
N#C[CH-]C(C=O)=NO	C	339.6

**N#CCCC=NO**

ion formed	atom	deprotonation enthalpy (kcal/mol)
N#CCCC=N[O-]	O	351.5
N#C[CH-]CC=NO	C	367.4

**NC(=O)CC=NO**

ion formed	atom	deprotonation enthalpy (kcal/mol)
NC(=O)CC=N[O-]	O	344.6
NC(=O)[CH-]C=NO	C	351.6
[NH-]C(=O)CC=NO	N	355.6

**NCC(F)=NO**

ion formed	atom	deprotonation enthalpy (kcal/mol)
NCC(F)=N[O-]	O	356.3